# Computed conformers of CC(=O)c1csc(N(C)C)n1 (gas phase, atoms numbered as in the SMILES, hydrogens last, from a machine-learned potential, ±0.1 kcal/mol)

| conformer | shape | energy above the lowest (kcal/mol) |
| --- | --- | --- |
| 1 | C1-C2-C4-C5 180°; S6-C7-N8-C9 -20° | 0.00 |
| 2 | C1-C2-C4-C5 0°; S6-C7-N8-C9 165° | 3.07 |